Calculated positions (Å), a relaxed molecule. Atoms in the order of the SMILES, hydrogens last

# C=C[C@H](N/C=C/CO)OC(C)=O

atom x y z
C1 3.14 -0.16 0.83
C2 2.16 -1.06 0.91
C3 1.11 -1.25 -0.13
N4 0.90 -0.12 -0.97
C5 0.40 1.06 -0.41
C6 -0.35 1.96 -1.05
C7 -0.77 3.23 -0.40
O8 -2.19 3.33 -0.27
O9 -0.09 -1.63 0.61
C10 -1.08 -2.14 -0.15
C11 -2.29 -2.47 0.68
O12 -0.99 -2.31 -1.34
H13 3.21 0.52 0.00
H14 3.90 -0.11 1.60
H15 2.10 -1.75 1.75
H16 1.35 -2.09 -0.78
H17 0.44 -0.37 -1.84
H18 0.72 1.23 0.61
H19 -0.67 1.78 -2.07
H20 -0.29 3.32 0.58
H21 -0.49 4.10 -0.99
H22 -2.50 2.51 0.13
H23 -2.00 -3.10 1.52
H24 -3.03 -2.96 0.06
H25 -2.70 -1.55 1.09

Double bonds: C1=C2, C5=C6, C10=O12